**Computed conformers (isolated molecules, atoms numbered as in the SMILES, hydrogens last, ±0.4 kJ/mol)**

C#CC[C@@H](C)[C@@](C#C)(NCCO)[C@@]1(Nc2cnon2)CNCSC1:

conformer: shape, ΔE (kJ/mol)
- 1: C2-C3-C4-C5 -69°; C3-C4-C6-C7 175°; C4-C6-N9-C10 -92°; C6-N9-C10-C11 -98°; N9-C10-C11-O12 -179°; C6 on C13 equatorial; N14 on C13 axial, 0.00
- 2: C2-C3-C4-C5 154°; C3-C4-C6-C7 -62°; C4-C6-N9-C10 -121°; C6-N9-C10-C11 -164°; N9-C10-C11-O12 -62°, 21.92
- 3: C2-C3-C4-C5 -48°; C3-C4-C6-C7 -154°; C4-C6-N9-C10 -87°; C6-N9-C10-C11 -104°; N9-C10-C11-O12 -66°, 27.07
- 4: C2-C3-C4-C5 -11°; C3-C4-C6-C7 -158°; C4-C6-N9-C10 -48°; C6-N9-C10-C11 -84°; N9-C10-C11-O12 -170°; C6 on C13 equatorial; N14 on C13 axial, 27.08
- 5: C2-C3-C4-C5 129°; C3-C4-C6-C7 -56°; C4-C6-N9-C10 61°; C6-N9-C10-C11 -179°; N9-C10-C11-O12 62°; hydrogen bond N21-H···N19 2.27 Å, 28.66

O=C(O)c1ccc(Oc2ccccc2)[nH]1:

- 1: O1-C2-O3-H16 0°; O1-C2-C4-C5 180°; C6-C7-O8-C9 95°; C7-O8-C9-C10 180°, 0.00
- 2: O1-C2-O3-H16 0°; O1-C2-C4-C5 180°; C6-C7-O8-C9 11°; C7-O8-C9-C10 66°, 0.03
- 3: O1-C2-O3-H16 0°; O1-C2-C4-C5 -1°; C6-C7-O8-C9 98°; C7-O8-C9-C10 -5°, 4.98
- 4: O1-C2-O3-H16 0°; O1-C2-C4-C5 0°; C6-C7-O8-C9 10°; C7-O8-C9-C10 66°, 5.36
- 5: O1-C2-O3-H16 180°; O1-C2-C4-C5 180°; C6-C7-O8-C9 -9°; C7-O8-C9-C10 112°, 18.30

O=C(O)CCC(=O)[C@@H](O)[N+](=O)[O-]:

- 1: O1-C2-O3-H13 -1°; O1-C2-C4-C5 -8°; C2-C4-C5-C6 62°; C4-C5-C6-O7 45°; C5-C6-C8-O9 175°; hydrogen bond O9-H···O7 2.04 Å, 0.00
- 2: O1-C2-O3-H13 0°; O1-C2-C4-C5 1°; C2-C4-C5-C6 -63°; C4-C5-C6-O7 -26°; C5-C6-C8-O9 167°; hydrogen bond O9-H···O7 2.06 Å, 2.77
- 3: O1-C2-O3-H13 -1°; O1-C2-C4-C5 -2°; C2-C4-C5-C6 62°; C4-C5-C6-O7 45°; C5-C6-C8-O9 45°; hydrogen bond O9-H···O1 1.94 Å, 5.03
- 4: O1-C2-O3-H13 0°; O1-C2-C4-C5 -9°; C2-C4-C5-C6 171°; C4-C5-C6-O7 -8°; C5-C6-C8-O9 164°; hydrogen bond O9-H···O7 2.06 Å, 7.41
- 5: O1-C2-O3-H13 -1°; O1-C2-C4-C5 -176°; C2-C4-C5-C6 -67°; C4-C5-C6-O7 -27°; C5-C6-C8-O9 167°; hydrogen bond O9-H···O7 2.05 Å, 8.00

O=S(=O)(N[C@@H]1CS[C@@H]2COC[C@@H]3NCS[C@@]32C1)c1ccccn1:

- 1: O1-S2-N4-C5 179°; S2-N4-C5-C6 -131°; O1-S2-C18-C19 -112°; N4 on C5 axial; C9 on C8 equatorial; S15 on C16 axial; C12 on C16 equatorial; S7 on C8 equatorial; N13 on C12 equatorial; S15 on C16 axial; C17 on C16 equatorial, 0.00
- 2: O1-S2-N4-C5 167°; S2-N4-C5-C6 -117°; O1-S2-C18-C19 -15°; N4 on C5 axial; C9 on C8 equatorial; S15 on C16 axial; C12 on C16 equatorial; S7 on C8 equatorial; N13 on C12 equatorial; S15 on C16 axial; C17 on C16 equatorial, 1.92
- 3: O1-S2-N4-C5 48°; S2-N4-C5-C6 -104°; O1-S2-C18-C19 27°, 17.38
- 4: O1-S2-N4-C5 49°; S2-N4-C5-C6 -102°; O1-S2-C18-C19 30°, 17.40
- 5: O1-S2-N4-C5 -176°; S2-N4-C5-C6 -95°; O1-S2-C18-C19 -111°, 31.56

O=S(=O)(N[C@@H]1CS[C@@H]2COC[C@H]3NCS[C@]32C1)c1ccccn1:

- 1: O1-S2-N4-C5 143°; S2-N4-C5-C6 -125°; O1-S2-C18-C19 -22°; N4 on C5 axial; C9 on C8 equatorial; S15 on C16 equatorial; C12 on C16 axial; S7 on C8 axial; N13 on C12 equatorial; S15 on C16 axial; C17 on C16 equatorial, 0.00
- 2: O1-S2-N4-C5 -173°; S2-N4-C5-C6 -102°; O1-S2-C18-C19 -113°, 0.17
- 3: O1-S2-N4-C5 178°; S2-N4-C5-C6 -128°; O1-S2-C18-C19 102°, 10.00
- 4: O1-S2-N4-C5 -3°; S2-N4-C5-C6 -84°; O1-S2-C18-C19 -126°, 13.66
- 5: O1-S2-N4-C5 156°; S2-N4-C5-C6 -101°; O1-S2-C18-C19 -14°; N4 on C5 axial; C9 on C8 equatorial; S15 on C16 equatorial; C12 on C16 axial; S7 on C8 axial; N13 on C12 equatorial; S15 on C16 axial; C17 on C16 equatorial, 19.45

O=S(=O)(N[C@@H]1CS[C@H]2COC[C@@H]3NCS[C@]32C1)c1ccccn1:

- 1: O1-S2-N4-C5 -172°; S2-N4-C5-C6 -104°; O1-S2-C18-C19 -113°, 0.00
- 2: O1-S2-N4-C5 -53°; S2-N4-C5-C6 -138°; O1-S2-C18-C19 -24°, 1.40
- 3: O1-S2-N4-C5 36°; S2-N4-C5-C6 50°; O1-S2-C18-C19 24°, 8.29
- 4: O1-S2-N4-C5 53°; S2-N4-C5-C6 -100°; O1-S2-C18-C19 22°, 8.44
- 5: O1-S2-N4-C5 -159°; S2-N4-C5-C6 -141°; O1-S2-C18-C19 20°, 8.64